Proton affinities (calculated, isolated molecules, 298.15 K, from a machine-learned potential, ±2 kJ/mol):

CC(=O)Oc1cc(C(F)F)on1:

ion formed                 atom  proton affinity (kJ/mol)
CC(=O)Oc1cc(C(F)F)o[nH+]1  N     860
CC(=[OH+])Oc1cc(C(F)F)on1  O     816

CSCC(=O)Nc1ccccc1:

ion formed             atom  proton affinity (kJ/mol)
CSCC(=[OH+])Nc1ccccc1  O     896